## Computed enthalpies of isomers (isolated molecules, 298.15 K)

### C15H22BNO4 (±0.04 eV)

isomer	enthalpy above the lowest of these (eV)
O=C(Nc1cccc(CCO)c1)C1(B(O)O)CCCCC1	0.000
OC[C@]1(B(O)O)CC[C@@H](CO[C@H]2Cc3ccccc3N2)C1	0.752
C[C@H]1N[C@@H](/C=C\c2cccc(B(O)O)c2)C[C@H](O)[C@@H]1CO	1.134
OB(O)[C@]1(CCC[C@H]2Cc3cnccc3CO2)CCCO1	1.192

### C11H16O (±0.01 eV)

isomer	enthalpy above the lowest of these (eV)
C=CO[C@H](/C=C/C(=C)C)C1CC1	0.000
C=CO[C@H](/C=C\C(=C)C)C1CC1	0.202

### C5H10BNO4 (±0.02 eV)

isomer	enthalpy above the lowest of these (eV)
NC[C@H]1COC(=O)[C@@H]1B(O)O	0.000
O=C(C[C@H]1CO1)NCB(O)O	1.257
COCC[C@](O)(C#N)B(O)O	1.322
COC(CC#N)(OC)B(O)O	1.604
N=C(C[C@H]1CO1)OCB(O)O	2.021

### C15H19ClO (±0.012 eV)

isomer	enthalpy above the lowest of these (eV)
C=C[C@H](COC)C[C@@H](C=C)c1ccc(Cl)cc1	0.000
C=C[C@H](COC)C[C@H](C=C)c1ccc(Cl)cc1	0.045